# Calculated conformers (gas phase, atoms numbered as in the SMILES, hydrogens last, from a machine-learned potential, ±0.1 kcal/mol)

## C[C@@H](c1cc(C[C@H](F)OCCc2ccsc2)cnn1)[C@H](Cl)C(=O)O

conformer: shape | energy above the lowest (kcal/mol)
- 1: C1-C2-C3-C4 -105°; C4-C5-C6-C7 -89°; C5-C6-C7-F8 61°; C6-C7-O9-C10 -175°; C7-O9-C10-C11 -94° | 0.00
- 2: C1-C2-C3-C4 11°; C4-C5-C6-C7 114°; C5-C6-C7-F8 57°; C6-C7-O9-C10 65°; C7-O9-C10-C11 150° | 1.83
- 3: C1-C2-C3-C4 8°; C4-C5-C6-C7 86°; C5-C6-C7-F8 -175°; C6-C7-O9-C10 -170°; C7-O9-C10-C11 176° | 2.71
- 4: C1-C2-C3-C4 -35°; C4-C5-C6-C7 -86°; C5-C6-C7-F8 178°; C6-C7-O9-C10 -176°; C7-O9-C10-C11 157° | 3.55
- 5: C1-C2-C3-C4 0°; C4-C5-C6-C7 68°; C5-C6-C7-F8 -66°; C6-C7-O9-C10 -173°; C7-O9-C10-C11 -96° | 4.15

## CC(=O)Nc1cccc(/C=C/CS)c1

- 1: C1-C2-N4-C5 -177°; C2-N4-C5-C6 176°; C8-C9-C10-C11 14°; C10-C11-C12-S13 117°; C11-C12-S13-H26 -58° | 0.00
- 2: C1-C2-N4-C5 -178°; C2-N4-C5-C6 -180°; C8-C9-C10-C11 1°; C10-C11-C12-S13 118°; C11-C12-S13-H26 -58° | 0.01
- 3: C1-C2-N4-C5 -177°; C2-N4-C5-C6 -1°; C8-C9-C10-C11 -163°; C10-C11-C12-S13 117°; C11-C12-S13-H26 -57° | 0.16
- 4: C1-C2-N4-C5 177°; C2-N4-C5-C6 4°; C8-C9-C10-C11 -10°; C10-C11-C12-S13 -117°; C11-C12-S13-H26 57° | 0.23